Computed deprotonation enthalpy by substituent (isolated molecules, 298.15 K, ±0.02 eV):

substituent,molecule,product,deprotonation enthalpy (eV)
nitro,CC(C)CNC[N+](=O)[O-],CC(C)CN[CH-][N+](=O)[O-],15.393
methylsulfonyl,CC(C)CNCS(C)(=O)=O,CC(C)CN[CH-]S(C)(=O)=O,15.988
methoxycarbonyl,COC(=O)CNCC(C)C,COC(=O)[CH-]NCC(C)C,16.013
cyano,CC(C)CNCC#N,CC(C)CN[CH-]C#N,16.164
carbamoyl,CC(C)CNCC(N)=O,CC(C)CN[CH-]C(N)=O,16.333